## Enthalpies of isomers (computed, isolated molecules, 298.15 K, machine-learned potential, ±0.3 kcal/mol)

### C11H15NO2

| isomer | ΔH relative to the lowest isomer listed (kcal/mol) |
| --- | --- |
| Nc1ccc(CO/C=C\CCO)cc1 | 1.6 |
| Nc1ccc(CO/C=C/CCO)cc1 | 0.0 |

### C5H10N2O2

| isomer | ΔH relative to the lowest isomer listed (kcal/mol) |
| --- | --- |
| NC(=O)[C@@H]1CC[C@H]1NO | 51.2 |
| COC(=O)N1CC[C@@H]1N | 21.7 |
| CC(=O)N[C@@H]1CNCO1 | 13.6 |
| NC(=O)N1CCCOC1 | 6.6 |
| O=C(O)N1CCCNC1 | 0.0 |